**Geometry (computed, isolated molecules, Å, at the energy minimum)**

24
C8H13NO2
C 2.487 0.772 0.350
O -1.188 0.753 -2.177
C 1.678 -1.322 -0.485
H 2.019 -1.119 -1.507
C -1.693 0.042 1.404
H 0.125 1.553 0.220
H 3.289 0.241 0.861
C -2.050 0.513 -1.051
H -2.866 -0.120 -1.388
C -1.173 -0.135 0.019
H -2.453 1.468 -0.709
H -1.074 -1.198 -0.203
H 2.853 1.111 -0.624
H -1.891 -1.991 1.910
H -2.373 -0.780 3.220
H 2.222 1.643 0.950
O 1.009 1.027 -2.512
H -1.810 1.067 1.744
C 0.162 0.564 -0.251
N 1.334 -0.113 0.248
C -2.005 -0.961 2.221
H 2.474 -1.835 0.052
C 0.100 0.816 -1.762
H 0.824 -1.996 -0.528
SMILES: C=C[C@H]1COC(=O)[C@@H]1N(C)C